**Bond dissociation enthalpies, computed (isolated molecules, 298.15 K, from a machine-learned potential, ±0.02 eV)**

OB(O)CC1CCCS1

bond	radicals formed	bond dissociation enthalpy (eV)
B-O	[OH] (hydroxyl radical) + O[B]CC1CCCS1	6.462
O-H	[O]B(O)CC1CCCS1 + [H] (hydrogen atom)	4.641
C-B	O[B]O + [CH2]C1CCCS1	4.440
C-H	OB(O)CC1[CH]CCS1 + [H] (hydrogen atom)	4.300
C-H	OB(O)CC1C[CH]CS1 + [H] (hydrogen atom)	4.284
C-H	OB(O)[CH]C1CCCS1 + [H] (hydrogen atom)	4.120
C-H	OB(O)CC1CC[CH]S1 + [H] (hydrogen atom)	4.003
C-H	OB(O)C[C]1CCCS1 + [H] (hydrogen atom)	3.920
C-C	[CH2]B(O)O + [CH]1CCCS1	3.323

OB(O)CC1CCSC1

bond	radicals formed	bond dissociation enthalpy (eV)
B-O	[OH] (hydroxyl radical) + O[B]CC1CCSC1	6.443
O-H	[O]B(O)CC1CCSC1 + [H] (hydrogen atom)	4.929
C-B	O[B]O + [CH2]C1CCSC1	4.468
C-H	OB(O)CC1[CH]CSC1 + [H] (hydrogen atom)	4.288
C-H	OB(O)C[C]1CCSC1 + [H] (hydrogen atom)	4.206
C-H	OB(O)[CH]C1CCSC1 + [H] (hydrogen atom)	4.097
C-H	OB(O)CC1C[CH]SC1 + [H] (hydrogen atom)	3.962
C-H	OB(O)CC1[CH]SCC1 + [H] (hydrogen atom)	3.958
C-C	[CH2]B(O)O + [CH]1CCSC1	3.604